Geometry and vibrations of CN(C)C(=O)COc1ccccc1, C10H13NO2, computed (isolated molecules, Å, at the energy minimum)

Vibrational wavenumbers, cm⁻¹: 26, 46, 73, 90, 107, 136, 198, 216, 263, 291, 324, 393, 420, 428, 504, 520, 565, 581, 622, 704, 712, 747, 766, 800, 842, 910, 982, 998, 1001, 1014, 1036, 1047, 1091, 1095, 1109, 1133, 1171, 1177, 1201, 1207, 1265, 1293, 1310, 1334, 1365, 1386, 1438, 1459, 1482, 1492, 1494, 1502, 1508, 1517, 1536, 1558, 1639, 1652, 1717, 3030, 3034, 3067, 3089, 3094, 3122, 3176, 3182, 3184, 3192, 3203, 3211, 3216
Zero-point energy: 136.2 kcal/mol
Entropy at 298.15 K (vibrations below 60 cm^-1 counted as 60): 469.8 J/(mol K)
Rotational constants (GHz): 1.404, 0.519, 0.496

26
C10H13NO2
C -1.23 1.77 -1.21
N -1.62 0.37 -1.27
C -2.99 0.09 -0.91
C -0.82 -0.65 -1.65
O -1.22 -1.79 -1.81
C 0.66 -0.36 -1.90
O 1.30 0.47 -0.94
C 1.40 -0.02 0.33
C 1.99 0.85 1.25
C 2.14 0.46 2.57
C 1.72 -0.80 2.98
C 1.13 -1.66 2.06
C 0.97 -1.28 0.73
H -0.31 1.94 -1.75
H -1.08 2.09 -0.17
H -2.02 2.37 -1.65
H -3.68 0.54 -1.63
H -3.20 0.50 0.08
H -3.14 -0.98 -0.90
H 1.15 -1.33 -1.98
H 0.77 0.16 -2.85
H 2.32 1.82 0.91
H 2.60 1.14 3.28
H 1.84 -1.11 4.01
H 0.80 -2.64 2.37
H 0.50 -1.96 0.04